Heats of reaction, computed (isolated molecules, 298.15 K, ±3 kJ/mol):

reaction	type	reaction enthalpy (kJ/mol)	ΔG (kJ/mol)
O=Cc1cccc2ccc(Br)cc12 + ClCl ⇌ O=Cc1c(Cl)ccc2ccc(Br)cc12 + Cl	chlorination of the aromatic ring	-107.8	-106.9
O=Cc1cccc2ccc(Br)cc12 + Cl ⇌ O=Cc1cccc2ccc(Cl)cc12 + Br	exchange of bromine for chlorine	4.3	4.3
O=Cc1cccc2ccc(Br)cc12 + CO ⇌ COC(O)c1cccc2ccc(Br)cc12	addition of methanol to the carbonyl group	-36.3	16.5
O=Cc1cccc2ccc(Br)cc12 + [H][H] ⇌ OCc1cccc2ccc(Br)cc12	hydrogenation of the C=O bond	-63.3	-27.7
O=Cc1cccc2ccc(Br)cc12 + O[N+](=O)[O-] ⇌ O=Cc1cc([N+](=O)[O-])cc2ccc(Br)cc12 + O	nitration of the aromatic ring with nitric acid	-121.4	-115.1
O=Cc1cccc2ccc(Br)cc12 + OO ⇌ O=C(O)c1cccc2ccc(Br)cc12 + O	oxidation of the C(=O)-H group with hydrogen peroxide	-358.8	-352.7
O=Cc1cccc2ccc(Br)cc12 + C ⇌ C=O + Cc1cccc2ccc(Br)cc12	exchange of groups with methane	45.5	39.8
O=Cc1cccc2ccc(Br)cc12 + NO ⇌ ON=Cc1cccc2ccc(Br)cc12 + O	oxime formation	-50.7	-45.0